Distorted molecules: calculated positions (Å), relaxed positions (Å), forces (kJ/mol/Å, ±0.9) and work on the way back, half of force times distance (kJ/mol); atoms in the order of the SMILES, hydrogens last

## COCCOCC(=O)OC

atom x y z x0 y0 z0 Fx Fy Fz work
C1 2.036 -2.261 3.034 2.017 -2.260 3.033 -49.2 30.8 53.5 0.5
O2 0.988 -1.766 2.225 0.970 -1.772 2.230 15.2 36.1 -1.6 -0.2
C3 1.185 -0.407 1.875 1.185 -0.430 1.864 -41.5 -9.5 -3.5 0.1
C4 0.083 0.020 0.932 0.108 0.002 0.910 135.6 26.4 -128.6 2.9
O5 0.357 -0.585 -0.364 0.358 -0.600 -0.349 -1.9 3.4 95.0 0.7
C6 -0.706 -0.481 -1.260 -0.693 -0.455 -1.248 83.1 161.9 56.4 3.0
C7 -0.811 0.982 -1.798 -0.827 0.951 -1.804 -174.2 -322.1 -97.6 6.7
O8 -0.120 1.887 -1.517 -0.149 1.897 -1.504 81.1 162.7 39.2 -0.1
O9 -1.824 0.972 -2.729 -1.831 0.995 -2.692 46.0 97.8 89.7 2.6
C10 -2.074 2.292 -3.258 -2.054 2.285 -3.274 225.4 -96.8 -138.3 3.7
H11 2.995 -2.240 2.514 2.969 -2.241 2.494 2.9 -1.7 -2.6 0.0
H12 2.111 -1.665 3.975 2.123 -1.670 3.949 6.6 -35.8 -49.9 0.8
H13 1.752 -3.284 3.284 1.776 -3.285 3.297 22.8 9.8 -0.1 0.3
H14 1.147 0.249 2.754 1.160 0.213 2.752 -0.2 -16.6 12.5 0.3
H15 2.159 -0.270 1.407 2.162 -0.313 1.383 11.6 1.0 -17.6 0.2
H16 -0.864 -0.326 1.300 -0.866 -0.325 1.291 -61.6 -9.5 19.4 0.0
H17 0.114 1.123 0.794 0.112 1.090 0.816 -21.2 -61.5 27.5 1.3
H18 -1.628 -0.762 -0.780 -1.656 -0.733 -0.803 -61.7 -12.3 -3.4 0.7
H19 -0.487 -1.121 -2.089 -0.512 -1.129 -2.084 -4.6 -37.4 -47.8 0.1
H20 -2.843 2.157 -3.971 -2.876 2.153 -3.968 -90.8 5.4 -43.5 1.4
H21 -1.145 2.594 -3.815 -1.161 2.624 -3.792 -87.6 1.7 56.8 1.4
H22 -2.283 2.997 -2.505 -2.314 3.005 -2.502 -35.9 66.2 84.5 0.9

Sum of the work: 27.2 kJ/mol. Energy above the relaxed shape: 27.2 kJ/mol

## COC(=O)[C@H](Br)CNC(C)=O

atom x y z x0 y0 z0 Fx Fy Fz work
C1 1.213 -0.146 3.215 1.215 -0.161 3.274 150.9 -19.0 122.5 3.9
O2 1.351 -0.698 1.945 1.374 -0.666 1.942 27.5 104.6 -179.0 2.3
C3 1.248 0.240 0.942 1.179 0.235 0.981 -281.4 193.8 211.1 13.3
O4 0.793 1.398 1.138 0.847 1.378 1.175 179.4 -303.8 -44.4 7.1
C5 1.408 -0.353 -0.393 1.410 -0.354 -0.392 62.4 1.7 -103.8 0.0
Br6 3.337 -0.452 -0.681 3.334 -0.459 -0.666 11.2 -7.1 -8.1 -0.1
C7 0.790 0.525 -1.497 0.793 0.507 -1.478 -33.1 -246.0 130.1 3.4
N8 -0.616 0.549 -1.331 -0.636 0.613 -1.294 -66.2 438.6 255.5 19.4
C9 -1.436 -0.387 -1.712 -1.464 -0.397 -1.679 -312.8 -55.2 61.2 5.7
C10 -2.946 -0.163 -1.420 -2.929 -0.191 -1.387 78.8 -213.2 105.0 5.4
O11 -1.074 -1.411 -2.202 -1.044 -1.393 -2.242 90.9 -211.1 -144.7 2.4
H12 0.289 0.260 3.449 0.204 0.213 3.414 -181.9 79.9 -16.3 6.1
H13 1.420 -0.877 3.954 1.409 -1.002 3.928 -4.9 -129.1 23.3 7.8
H14 1.976 0.566 3.445 1.924 0.642 3.456 41.7 90.4 -41.7 2.1
H15 1.042 -1.379 -0.440 1.044 -1.375 -0.438 0.5 17.6 7.6 0.0
H16 1.193 1.468 -1.458 1.227 1.503 -1.450 77.8 211.6 5.9 5.0
H17 0.986 0.058 -2.416 0.989 0.050 -2.445 43.5 -52.9 -125.0 2.1
H18 -1.026 1.272 -0.666 -0.984 1.346 -0.704 104.6 -126.2 -143.7 0.3
H19 -3.479 -0.124 -2.340 -3.461 -0.121 -2.334 -33.6 57.7 -70.9 -0.4
H20 -3.137 0.641 -0.730 -3.126 0.703 -0.801 -24.2 42.8 -6.8 1.4
H21 -3.335 -1.133 -0.958 -3.303 -1.065 -0.860 68.8 125.0 -38.0 3.5

Sum of the work: 90.7 kJ/mol. Energy above the relaxed shape: 90.9 kJ/mol